## Calculated electron affinities of radicals (isolated molecules, 298.15 K, ±2 kJ/mol)

{"radical": "NC(=O)CC1CCC(CCO)[N]C1", "anion": "NC(=O)CC1CCC(CCO)[N-]C1", "electron_affinity_kj_per_mol": 118.0}
{"radical": "N#C[C]1CCC([SiH3])C1", "anion": "N#C[C-]1CCC([SiH3])C1", "electron_affinity_kj_per_mol": 138.3}
{"radical": "CCc1cccc(C(=O)N[CH]C=O)c1", "anion": "CCc1cccc(C(=O)N[CH-]C=O)c1", "electron_affinity_kj_per_mol": 191.4}
{"radical": "NC(=O)[CH]C1CCC(CCO)NC1", "anion": "NC(=O)[CH-]C1CCC(CCO)NC1", "electron_affinity_kj_per_mol": 198.1}
{"radical": "O=C([CH]Cl)Nc1ncc[nH]1", "anion": "O=C([CH-]Cl)Nc1ncc[nH]1", "electron_affinity_kj_per_mol": 227.4}
{"radical": "[O]C(CF)CON=O", "anion": "O=NOCC([O-])CF", "electron_affinity_kj_per_mol": 268.0}
{"radical": "NC(=O)CC1CCC(CC[O])NC1", "anion": "NC(=O)CC1CCC(CC[O-])NC1", "electron_affinity_kj_per_mol": 269.1}
{"radical": "O=C(CCl)NC1=NC=C[N]1", "anion": "O=C(CCl)Nc1ncc[n-]1", "electron_affinity_kj_per_mol": 282.5}
{"radical": "[O]c1oc(F)cc1C(=O)O", "anion": "O=C(O)c1cc(F)oc1[O-]", "electron_affinity_kj_per_mol": 299.0}
{"radical": "O=C(CCl)[N]c1ncc[nH]1", "anion": "O=C(CCl)[N-]c1ncc[nH]1", "electron_affinity_kj_per_mol": 299.3}
{"radical": "[NH]C(=O)CC1CCC(CCO)NC1", "anion": "[NH-]C(=O)CC1CCC(CCO)NC1", "electron_affinity_kj_per_mol": 317.9}
{"radical": "CCc1cccc(C(=O)[N]CC=O)c1", "anion": "CCc1cccc(C(=O)[N-]CC=O)c1", "electron_affinity_kj_per_mol": 321.0}